Calculated bonds broken and formed (gas phase, 298.15 K, bond dissociation enthalpies in kJ/mol, ±2 kJ/mol):

NCC1CNCCO1 + chlorine, ClCl -> hydrogen chloride, Cl + NCC1CN(Cl)CCO1
Broken: H-N in NCC1CNCCO1 393.5, Cl-Cl in chlorine, ClCl 242.0
Formed: H-Cl in hydrogen chloride, Cl 431.1, N-Cl in NCC1CN(Cl)CCO1 244.2
ΔH = 635.5 - 675.3 = -39.8 kJ/mol